Heats of reaction, calculated (gas phase, 298.15 K, ±0.03 eV)

{"reaction": "C=CC=CC(=O)C1CO1 + O = C=CC(O)CC(=O)C1CO1", "type": "addition of water to the C=C bond", "reaction_enthalpy_ev": -0.260}
{"reaction": "C=CC=CC(=O)C1CO1 + [H][H] = C=CCCC(=O)C1CO1", "type": "hydrogenation of the C=C bond", "reaction_enthalpy_ev": -0.992}
{"reaction": "C=CC=CC(=O)C1CO1 + O = C=CC=CC(O)(O)C1CO1", "type": "hydration of the carbonyl group", "reaction_enthalpy_ev": -0.207}
{"reaction": "C=CC=CC(=O)C1CO1 + Cl = O=C(C=CCCCl)C1CO1", "type": "addition of hydrogen chloride to the C=C bond", "reaction_enthalpy_ev": -0.322}
{"reaction": "C=CC=CC(=O)C1CO1 + C = C=CC=CC + O=CC1CO1", "type": "exchange of groups with methane", "reaction_enthalpy_ev": 0.468}
{"reaction": "C=CC=CC(=O)C1CO1 + [H][H] = C=CC=CC(O)C1CO1", "type": "hydrogenation of the C=O bond", "reaction_enthalpy_ev": -0.612}
{"reaction": "C=CC=CC(=O)C1CO1 + C=CC=C = O=C(C=CC1CC=CCC1)C1CO1", "type": "Diels-Alder reaction with 1,3-butadiene", "reaction_enthalpy_ev": -1.547}
{"reaction": "C=CC=CC(=O)C1CO1 + C = C=CC=CC=O + CC1CO1", "type": "exchange of groups with methane", "reaction_enthalpy_ev": 0.266}